Reaction enthalpies from bond strengths (computed, isolated molecules, 298.15 K, bond dissociation enthalpies in kcal/mol, ±0.5 kcal/mol):

C#CCC=CC(=O)CC(C)C + C → C#CCC + C=CC(=O)CC(C)C: ΔH 5.3 kcal/mol
  broken: C-C in C#CCC=CC(=O)CC(C)C 89.9, C-H in C 104.7
  formed: C-C in C#CCC 78.9, C-H in C=CC(=O)CC(C)C 110.4

C[Si](C)(C)C=Cc1nn[nH]n1 + Br → C[Si](C)(C)C=CBr + c1nn[nH]n1: ΔH 12.3 kcal/mol
  broken: C-C in C[Si](C)(C)C=Cc1nn[nH]n1 124.7, Br-H in Br 87.2
  formed: C-Br in C[Si](C)(C)C=CBr 77.7, C-H in c1nn[nH]n1 121.9